Conformers, calculated (gas phase, atoms numbered as in the SMILES, hydrogens last, ±0.004 eV):

**CCO[C@@H]1CC[C@@H]2C[C@H](Cl)C[C@H]2C1**

conformer: shape, relative energy (eV)
1: C1-C2-O3-C4 178°; C2-O3-C4-C5 -162°; O3 on C4 axial; C8 on C7 equatorial; C11 on C12 equatorial, 0.000
2: C1-C2-O3-C4 -176°; C2-O3-C4-C5 -74°; O3 on C4 axial; C8 on C7 equatorial; C11 on C12 equatorial, 0.002
3: C1-C2-O3-C4 84°; C2-O3-C4-C5 -152°; O3 on C4 axial; C8 on C7 equatorial; C11 on C12 equatorial, 0.053
4: C1-C2-O3-C4 -86°; C2-O3-C4-C5 -85°; O3 on C4 axial; C8 on C7 equatorial; C11 on C12 equatorial, 0.056
5: C1-C2-O3-C4 -110°; C2-O3-C4-C5 -168°; O3 on C4 axial; C8 on C7 equatorial; C11 on C12 equatorial, 0.062

**CCO[C@@H]1CC[C@@H]2C[C@@H](OC)N[C@@H]2C1**

1: C1-C2-O3-C4 -177°; C2-O3-C4-C5 -76°; C8-C9-O10-C11 178°; O3 on C4 equatorial; C8 on C7 axial; N12 on C13 equatorial, 0.000
2: C1-C2-O3-C4 -84°; C2-O3-C4-C5 -83°; C8-C9-O10-C11 178°; O3 on C4 equatorial; C8 on C7 axial; N12 on C13 equatorial, 0.049
3: C1-C2-O3-C4 -178°; C2-O3-C4-C5 66°; C8-C9-O10-C11 178°; O3 on C4 equatorial; C8 on C7 axial; N12 on C13 equatorial, 0.091
4: C1-C2-O3-C4 180°; C2-O3-C4-C5 -160°; C8-C9-O10-C11 -80°, 0.113

**CCO[C@@H]1CC[C@@H]2C[C@H](OC)N[C@@H]2C1**

1: C1-C2-O3-C4 173°; C2-O3-C4-C5 -164°; C8-C9-O10-C11 76°; O3 on C4 equatorial; C8 on C7 axial; N12 on C13 equatorial, 0.000
2: C1-C2-O3-C4 84°; C2-O3-C4-C5 -155°; C8-C9-O10-C11 76°; O3 on C4 equatorial; C8 on C7 axial; N12 on C13 equatorial, 0.051
3: C1-C2-O3-C4 -178°; C2-O3-C4-C5 -71°; C8-C9-O10-C11 80°, 0.094
4: C1-C2-O3-C4 -174°; C2-O3-C4-C5 -73°; C8-C9-O10-C11 -65°; O3 on C4 axial; C8 on C7 equatorial; N12 on C13 axial, 0.108
5: C1-C2-O3-C4 84°; C2-O3-C4-C5 -155°; C8-C9-O10-C11 80°, 0.154

**CCO[C@@H]1CC[C@H]2C[C@@]2(/C=C/c2cccc(N)c2)[C@@H]1F**

1: C1-C2-O3-C4 169°; C2-O3-C4-C5 -175°; C8-C9-C10-C11 20°; C10-C11-C12-C13 164°; C15-C16-N17-H39 -28°, 0.000
2: C1-C2-O3-C4 170°; C2-O3-C4-C5 -175°; C8-C9-C10-C11 24°; C10-C11-C12-C13 10°; C15-C16-N17-H39 -26°, 0.004
3: C1-C2-O3-C4 171°; C2-O3-C4-C5 -172°; C8-C9-C10-C11 22°; C10-C11-C12-C13 -14°; C15-C16-N17-H39 155°, 0.007
4: C1-C2-O3-C4 -173°; C2-O3-C4-C5 -77°; C8-C9-C10-C11 25°; C10-C11-C12-C13 -164°; C15-C16-N17-H39 157°, 0.015
5: C1-C2-O3-C4 168°; C2-O3-C4-C5 -178°; C8-C9-C10-C11 -91°; C10-C11-C12-C13 165°; C15-C16-N17-H39 -27°, 0.030